## Conformers of CN(C)CC(=O)C(=O)CC#N, calculated (isolated molecules, atoms numbered as in the SMILES, hydrogens last, ±0.004 eV)

conformer	shape	ΔE (eV)
1	C1-N2-C4-C5 -154°; N2-C4-C5-O6 -117°; C4-C5-C7-O8 44°; C5-C7-C9-C10 57°	0.000
2	C1-N2-C4-C5 -149°; N2-C4-C5-O6 -104°; C4-C5-C7-O8 27°; C5-C7-C9-C10 -176°	0.026
3	C1-N2-C4-C5 -165°; N2-C4-C5-O6 -4°; C4-C5-C7-O8 0°; C5-C7-C9-C10 -179°	0.052
4	C1-N2-C4-C5 -167°; N2-C4-C5-O6 -3°; C4-C5-C7-O8 -18°; C5-C7-C9-C10 -66°	0.067
5	C1-N2-C4-C5 66°; N2-C4-C5-O6 0°; C4-C5-C7-O8 0°; C5-C7-C9-C10 -180°	0.068